Reaction enthalpies from bond strengths (calculated, gas phase, 298.15 K, bond dissociation enthalpies in kJ/mol, ±2 kJ/mol)

O=[N+]([O-])c1cccc(NCS)c1 + hydrogen chloride, Cl -> O=[N+]([O-])c1cc(NCS)ccc1Cl + hydrogen, [H][H]: ΔH 93 kJ/mol
  broken: C-H in O=[N+]([O-])c1cccc(NCS)c1 488, Cl-H in hydrogen chloride, Cl 431
  formed: C-Cl in O=[N+]([O-])c1cc(NCS)ccc1Cl 391, H-H in hydrogen, [H][H] 435

OCCNc1cccc(CO)c1 + methane, C -> ethanol, CCO + OCCNc1ccccc1: ΔH 19 kJ/mol
  broken: C-C in OCCNc1cccc(CO)c1 415, C-H in methane, C 438
  formed: C-C in ethanol, CCO 364, C-H in OCCNc1ccccc1 470

OCCNc1cccc(F)c1 + water, O -> ethylene glycol, OCCO + Nc1cccc(F)c1: ΔH 28 kJ/mol
  broken: C-N in OCCNc1cccc(F)c1 316, O-H in water, O 496
  formed: C-O in ethylene glycol, OCCO 400, N-H in Nc1cccc(F)c1 384